Geometry and vibrations (calculated, gas phase, Å, at the energy minimum):

**C#CCC(C)=S, C5H6S**

12
C#CCC(C)=S C5H6S
H 1.80 0.99 -2.80
H -0.89 1.36 2.00
H 0.68 -1.64 0.30
H -0.66 -1.83 -0.83
H 0.08 1.61 0.53
H 0.67 0.53 1.78
C -0.91 -0.27 0.60
C -0.23 0.88 1.28
C 1.28 0.40 -2.09
S -2.47 -0.65 0.85
C 0.69 -0.28 -1.29
C -0.04 -1.10 -0.32

Harmonic vibrations (cm^-1): 39, 134, 158, 318, 340, 361, 407, 528, 649, 663, 742, 889, 956, 1001, 1027, 1177, 1225, 1279, 1356, 1402, 1461, 1485, 1486, 2177, 3026, 3033, 3097, 3117, 3164, 3462
Zero-point energy: 2.490 eV
Entropy at 298.15 K (vibrations below 60 cm^-1 counted as 60): 351.1 J/(mol K)
Rotational constants (GHz): 6.177, 1.636, 1.426

**C#CCC([SiH3])=S, C4H6SSi**

12
C#CCC([SiH3])=S C4H6SSi
H 0.86 1.19 1.62
C 0.46 -0.21 -1.24
H 1.06 -0.97 2.70
C -0.64 0.76 -1.20
S 0.69 -2.65 -0.03
H 1.40 0.34 -1.32
C -1.56 1.53 -1.12
C 0.50 -1.04 0.02
H 0.37 -0.86 -2.11
H -1.11 -0.13 2.05
Si 0.32 -0.18 1.70
H -2.37 2.22 -1.05

Harmonic vibrations (cm^-1): 43, 108, 113, 211, 290, 318, 325, 474, 564, 640, 648, 667, 691, 890, 928, 951, 958, 959, 1084, 1164, 1231, 1319, 1457, 2177, 2252, 2269, 2288, 3026, 3096, 3463
Zero-point energy: 2.145 eV
Entropy at 298.15 K (vibrations below 60 cm^-1 counted as 60): 372.7 J/(mol K)
Rotational constants (GHz): 3.162, 1.629, 1.167

**C#CCCC(=S)OC(C)=O, C7H8O2S**

18
C#CCCC(=S)OC(C)=O C7H8O2S
C -1.41 -1.55 0.23
S -0.66 2.33 0.38
C -0.42 0.01 1.89
C -0.53 -1.44 1.40
C 0.06 0.94 0.82
H 0.29 0.05 2.72
C 1.73 1.18 -0.85
H 1.33 1.53 -2.89
H -2.76 -1.66 -1.58
O 1.19 0.47 0.27
H -1.38 0.38 2.25
C 1.06 0.81 -2.13
O 2.69 1.85 -0.68
H -0.92 -2.05 2.21
H 1.42 -0.18 -2.42
H -0.01 0.76 -2.01
C -2.12 -1.60 -0.74
H 0.45 -1.81 1.14

Harmonic vibrations (cm^-1): 30, 48, 66, 96, 105, 159, 183, 234, 323, 358, 389, 468, 512, 560, 580, 634, 650, 658, 725, 824, 842, 942, 1011, 1023, 1039, 1063, 1138, 1186, 1234, 1240, 1306, 1369, 1394, 1407, 1468, 1476, 1484, 1487, 1879, 2177, 3055, 3058, 3066, 3108, 3143, 3146, 3185, 3461
Zero-point energy: 3.657 eV
Entropy at 298.15 K (vibrations below 60 cm^-1 counted as 60): 445.1 J/(mol K)
Rotational constants (GHz): 1.552, 0.826, 0.744